# Computed bond lengths and angles (gas phase, atoms numbered as in the SMILES, hydrogens last)

## C#C[C@H](C(=O)c1[nH]ncc1SC)N(O)C(N)=O

bond	length (Å)
C1#C2	1.204
C2-C3	1.459
C3-C4	1.537
C4=O5	1.211
C4-C6	1.468
C6:N7	1.351
N7:N8	1.333
N8:C9	1.332
C9:C10	1.409
C10-S11	1.752
S11-C12	1.813
C3-N13	1.454
N13-O14	1.411
N13-C15	1.404
C15-N16	1.355
C15=O17	1.217
C10:C6	1.393

angle	value (degrees)
C1-C2-C3	177.9
C2-C3-C4	109.9
C2-C3-N13	111.3
C4-C3-N13	111.9
C3-C4-O5	121.3
C3-C4-C6	118.1
O5-C4-C6	120.6
C4-C6-N7	118.6
C4-C6-C10	135.4
N7-C6-C10	105.9
C6-N7-N8	113.6
N7-N8-C9	104.5
N8-C9-C10	111.9
C9-C10-S11	126.3

## CO[C@H]1CC[C@@H](Oc2cccc3cncc(CN)c23)SOC1

bond	length (Å)
C1-O2	1.413
O2-C3	1.423
C3-C4	1.519
C4-C5	1.528
C5-C6	1.526
C6-O7	1.423
O7-C8	1.361
C8:C9	1.378
C9:C10	1.410
C10:C11	1.365
C11:C12	1.414
C12:C13	1.418
C13:N14	1.308
N14:C15	1.356
C15:C16	1.376
C16-C17	1.506
C17-N18	1.465
C16:C19	1.430
C6-S20	1.819
S20-O21	1.642
O21-C22	1.436
C22-C3	1.519
C19:C8	1.434
C19:C12	1.419

angle	value (degrees)
C1-O2-C3	113.4
O2-C3-C4	106.1
O2-C3-C22	109.4
C4-C3-C22	114.0
C3-C4-C5	117.7
C4-C5-C6	116.4
C5-C6-O7	107.8
C5-C6-S20	113.2
O7-C6-S20	112.5
C6-O7-C8	117.7
O7-C8-C9	122.9
O7-C8-C19	116.9
C9-C8-C19	120.1
C8-C9-C10	121.4

## O=[N+]([O-])[C@H]1C[C@H]2CSCC[C@@H]2N1

bond	length (Å)
O1=N2	1.219
N2-O3	1.220
N2-C4	1.549
C4-C5	1.542
C5-C6	1.533
C6-C7	1.514
C7-S8	1.813
S8-C9	1.812
C9-C10	1.527
C10-C11	1.511
C11-N12	1.461
N12-C4	1.421
C11-C6	1.521

angle	value (degrees)
O1-N2-O3	125.5
O1-N2-C4	116.0
O3-N2-C4	118.5
N2-C4-C5	108.2
N2-C4-N12	112.5
C5-C4-N12	106.1
C4-C5-C6	103.4
C5-C6-C7	117.1
C5-C6-C11	102.3
C7-C6-C11	111.9
C6-C7-S8	110.1
C7-S8-C9	99.6
S8-C9-C10	113.8
C9-C10-C11	109.0

## C=C[C@]1(S)c2n[nH]nc2OC[C@H](Br)[C@H]1NC

bond	length (Å)
C1=C2	1.328
C2-C3	1.513
C3-S4	1.828
C3-C5	1.505
C5:N6	1.338
N6:N7	1.315
N7:N8	1.327
N8:C9	1.325
C9-O10	1.344
O10-C11	1.422
C11-C12	1.514
C12-Br13	1.966
C12-C14	1.532
C14-N15	1.458
N15-C16	1.460
C14-C3	1.564
C9:C5	1.409

angle	value (degrees)
C1-C2-C3	127.4
C2-C3-S4	112.7
C2-C3-C5	106.9
C2-C3-C14	108.3
S4-C3-C5	108.9
S4-C3-C14	110.2
C5-C3-C14	109.8
C3-C5-N6	121.8
C3-C5-C9	131.0
N6-C5-C9	107.1
C5-N6-N7	103.7
N6-N7-N8	117.1
N7-N8-C9	102.2
N8-C9-O10	120.6

## C=C[C@]1(S)c2n[nH]nc2OC[C@H](Br)[C@@H]1NC

bond	length (Å)
C1=C2	1.332
C2-C3	1.515
C3-S4	1.848
C3-C5	1.497
C5:N6	1.333
N6:N7	1.322
N7:N8	1.326
N8:C9	1.325
C9-O10	1.345
O10-C11	1.437
C11-C12	1.518
C12-Br13	1.956
C12-C14	1.535
C14-N15	1.460
N15-C16	1.458
C14-C3	1.552
C9:C5	1.406

angle	value (degrees)
C1-C2-C3	124.9
C2-C3-S4	103.4
C2-C3-C5	110.9
C2-C3-C14	111.2
S4-C3-C5	108.8
S4-C3-C14	112.3
C5-C3-C14	110.0
C3-C5-N6	124.9
C3-C5-C9	127.5
N6-C5-C9	107.6
C5-N6-N7	103.4
N6-N7-N8	116.9
N7-N8-C9	102.3
N8-C9-O10	122.0

## C=C[C@]1(S)c2n[nH]nc2OC[C@@H](Br)[C@H]1NC

bond	length (Å)
C1=C2	1.331
C2-C3	1.508
C3-S4	1.842
C3-C5	1.496
C5:N6	1.333
N6:N7	1.319
N7:N8	1.326
N8:C9	1.327
C9-O10	1.342
O10-C11	1.434
C11-C12	1.520
C12-Br13	1.957
C12-C14	1.539
C14-N15	1.454
N15-C16	1.459
C14-C3	1.556
C9:C5	1.407

angle	value (degrees)
C1-C2-C3	126.1
C2-C3-S4	107.9
C2-C3-C5	112.6
C2-C3-C14	110.1
S4-C3-C5	106.5
S4-C3-C14	109.3
C5-C3-C14	110.3
C3-C5-N6	123.9
C3-C5-C9	128.5
N6-C5-C9	107.6
C5-N6-N7	103.5
N6-N7-N8	116.9
N7-N8-C9	102.5
N8-C9-O10	121.3